Proton affinities, calculated (isolated molecules, 298.15 K, ±2 kJ/mol)

C#CC1CCC(CO)C1

| ion formed | atom | proton affinity (kJ/mol) |
| --- | --- | --- |
| C#CC1CCC(C[OH2+])C1 | O | 843 |

C#CC1CCC(OC(C)=O)C1

| ion formed | atom | proton affinity (kJ/mol) |
| --- | --- | --- |
| C#CC1CCC(OC(C)=[OH+])C1 | O | 846 |
| C#CC1CCC([OH+]C(C)=O)C1 | O | 799 |

C#CC1CCC(OC)C1

| ion formed | atom | proton affinity (kJ/mol) |
| --- | --- | --- |
| C#CC1CCC([OH+]C)C1 | O | 862 |